Distorted molecules, computed positions (Å) and forces (kJ/mol/Å, ±0.9). Atoms in the order of the SMILES, hydrogens last

C[S@](=O)c1cccc(/C=C\CO)c1

Energy above the relaxed shape: 325.2 kJ/mol

atom,x (Å),y (Å),z (Å),Fx (kJ/mol/Å),Fy (kJ/mol/Å),Fz (kJ/mol/Å)
C1,-2.629,-1.170,0.965,55.5,133.1,-23.4
S2,-2.558,0.666,1.310,-313.6,-64.7,-120.5
O3,-3.841,1.208,0.648,173.7,-55.0,126.4
C4,-1.315,0.959,0.153,-5.6,263.1,-338.7
C5,-1.545,1.830,-0.978,-208.0,-6.5,8.5
C6,-0.450,2.155,-1.894,-699.8,180.8,-30.0
C7,0.743,1.722,-1.623,101.5,-95.7,128.1
C8,0.972,0.906,-0.517,161.5,60.2,-197.5
C9,2.320,0.438,-0.374,482.8,-202.4,131.8
C10,2.707,-0.841,0.089,289.1,164.4,-22.3
C11,1.894,-2.026,0.369,-472.2,235.6,76.5
O12,1.192,-1.889,1.824,429.8,-134.2,-121.7
C13,-0.036,0.517,0.287,55.1,-69.5,180.9
H14,-3.393,-1.568,1.563,-121.9,-28.6,76.5
H15,-2.889,-1.287,-0.104,59.8,1.4,59.5
H16,-1.704,-1.573,1.365,36.1,-23.9,-61.3
H17,-2.692,2.206,-1.136,303.7,-85.6,35.5
H18,-0.762,2.800,-2.796,88.7,-106.4,148.4
H19,1.435,2.042,-2.288,272.0,40.3,-144.5
H20,3.366,1.103,-0.612,-341.9,-137.3,50.3
H21,3.898,-1.038,0.295,-289.8,73.6,-76.6
H22,2.209,-2.929,-0.060,140.4,-172.3,97.2
H23,0.920,-2.001,-0.138,19.2,69.9,-40.7
H24,2.068,-1.958,2.320,-198.3,21.1,-9.7
H25,0.289,-0.041,1.131,-17.5,-61.4,67.2

Bond to hydrogen, length, relaxed length, force on H away from its neighbour:
C1–H14 1.049 1.087 143.3
C1–H15 1.106 1.088 -71.7
C1–H16 1.085 1.088 17.0
C5–H17 1.217 1.082 -317.2
C6–H18 1.152 1.081 -199.8
C7–H19 1.012 1.083 293.8
C9–H20 1.262 1.084 -365.2
C10–H21 1.225 1.083 -306.6
C11–H22 1.048 1.091 150.8
C11–H23 1.098 1.090 3.4
O12–H24 1.009 0.959 -178.4
C13–H25 1.063 1.083 80.3

C=C[C@H](CN)S/C=C\OC(C)=O

Energy above the relaxed shape: 40.0 kJ/mol

atom,x (Å),y (Å),z (Å),Fx (kJ/mol/Å),Fy (kJ/mol/Å),Fz (kJ/mol/Å)
C1,-0.992,3.017,-1.931,239.4,-55.6,116.9
C2,-1.285,2.666,-0.674,-19.0,-12.1,-22.7
C3,-0.323,2.211,0.372,45.2,-152.6,-152.3
C4,1.141,2.304,-0.017,99.8,30.0,110.0
N5,2.031,2.046,1.181,-179.7,17.7,-77.3
S6,-0.736,0.470,0.920,5.2,66.8,2.8
C7,-0.568,-0.348,-0.597,13.4,-9.6,-87.6
C8,-0.391,-1.667,-0.704,-9.6,10.3,10.6
O9,-0.291,-2.397,0.469,3.3,-119.5,-101.4
C10,-0.137,-3.788,0.258,-30.6,218.0,374.1
C11,-0.135,-4.446,1.607,216.3,-88.7,-17.9
O12,-0.038,-4.300,-0.775,23.2,-120.2,-299.2
H13,-1.723,3.355,-2.580,-122.4,48.9,-114.7
H14,0.070,3.010,-2.284,-111.0,3.2,24.4
H15,-2.318,2.666,-0.344,-1.2,8.3,-6.5
H16,-0.513,2.750,1.240,-12.6,97.7,164.2
H17,1.366,3.329,-0.318,-14.3,2.9,-7.4
H18,1.367,1.664,-0.872,-9.6,-16.8,4.1
H19,2.982,2.094,0.907,86.6,11.9,-34.5
H20,1.868,1.100,1.481,-5.9,-29.7,14.9
H21,-0.632,0.235,-1.521,-9.8,-12.3,38.5
H22,-0.372,-2.226,-1.645,9.0,28.7,51.6
H23,-1.070,-4.304,2.074,-106.3,4.3,50.0
H24,0.643,-3.969,2.268,-74.3,-47.7,-72.1
H25,0.103,-5.537,1.457,-34.9,116.5,31.4

Bond to hydrogen, length, relaxed length, force on H away from its neighbour:
C1–H13 1.034 1.081 174.5
C1–H14 1.119 1.081 -113.0
C2–H15 1.084 1.084 -0.8
C3–H16 1.039 1.093 190.1
C4–H17 1.092 1.090 1.8
C4–H18 1.092 1.097 4.7
N5–H19 0.991 1.010 93.2
N5–H20 1.006 1.013 33.3
C7–H21 1.094 1.082 -38.5
C8–H22 1.095 1.078 -58.9
C11–H23 1.055 1.088 116.9
C11–H24 1.127 1.087 -113.8
C11–H25 1.127 1.083 -124.4